Isomers of C7H7N3O2S2 (calculated, isolated molecules, 298.15 K, ±3 kJ/mol)

| isomer | enthalpy above the lowest of these (kJ/mol) |
| --- | --- |
| O=[N+]([O-])c1cc(/N=N/[C@@H]2CCS2)cs1 | 481.0 |
| O=[N+]([O-])c1ccc(NC(=S)NS)cc1 | 272.0 |
| O=S(=O)(Nc1ccsc1)c1ccn[nH]1 | 119.4 |
| CSc1nc(C#N)cc(S(C)(=O)=O)n1 | 99.6 |
| CS(=O)(=O)c1nc2ccc(N)nc2s1 | 0.0 |